Heats of reaction (computed, isolated molecules, 298.15 K, ±0.8 kcal/mol):

{"reaction": "C=Cc1cccc(NCC(C)=O)c1 + O -> CC(=O)CNc1cccc(CCO)c1", "delta_h_kcal_per_mol": -7.9, "delta_g_kcal_per_mol": 3.6, "log10_k": -2.6}
{"reaction": "C=Cc1cccc(NCC(C)=O)c1 + Br -> CC(=O)CNc1cccc(CCBr)c1", "delta_h_kcal_per_mol": -15.3, "delta_g_kcal_per_mol": -4.5, "log10_k": 3.3}
{"reaction": "C=Cc1cccc(NCC(C)=O)c1 + C=CC=C -> CC(=O)CNc1cccc(C2CC=CCC2)c1", "delta_h_kcal_per_mol": -37.4, "delta_g_kcal_per_mol": -22.1, "log10_k": 16.2}
{"reaction": "C=Cc1cccc(NCC(C)=O)c1 + NO -> C=Cc1cccc(NCC(C)=NO)c1 + O", "delta_h_kcal_per_mol": -9.5, "delta_g_kcal_per_mol": -7.0, "log10_k": 5.1}
{"reaction": "CCc1cc2ccc(Cc3ccccc3)cc2o1 + C -> CCc1cc2ccc(C)cc2o1 + Cc1ccccc1", "delta_h_kcal_per_mol": 2.8, "delta_g_kcal_per_mol": -1.4, "log10_k": 1.0}
{"reaction": "CCc1cc2ccc(Cc3ccccc3)cc2o1 + ClCl -> CC(Cl)c1cc2ccc(Cc3ccccc3)cc2o1 + Cl", "delta_h_kcal_per_mol": -28.5, "delta_g_kcal_per_mol": -27.7, "log10_k": 20.3}
{"reaction": "CCc1cc2ccc(Cc3ccccc3)cc2o1 + ClCl -> CCc1cc2ccc(C(Cl)c3ccccc3)cc2o1 + Cl", "delta_h_kcal_per_mol": -28.2, "delta_g_kcal_per_mol": -27.6, "log10_k": 20.2}
{"reaction": "CCc1cc2ccc(Cc3ccccc3)cc2o1 + O[N+](=O)[O-] -> CCc1cc2ccc(Cc3ccccc3[N+](=O)[O-])cc2o1 + O", "delta_h_kcal_per_mol": -28.6, "delta_g_kcal_per_mol": -26.6, "log10_k": 19.5}
{"reaction": "c1cc2c(nn1)OCC2 + O[N+](=O)[O-] -> O=[N+]([O-])c1cc2c(nn1)OCC2 + O", "delta_h_kcal_per_mol": -26.5, "delta_g_kcal_per_mol": -25.4, "log10_k": 18.6}
{"reaction": "c1cc2c(nn1)OCC2 + ClCl -> Clc1cc2c(nn1)OCC2 + Cl", "delta_h_kcal_per_mol": -28.8, "delta_g_kcal_per_mol": -28.3, "log10_k": 20.8}
{"reaction": "c1cc2c(nn1)OCC2 + ClCl -> ClC1Cc2ccnnc2O1 + Cl", "delta_h_kcal_per_mol": -31.3, "delta_g_kcal_per_mol": -30.7, "log10_k": 22.5}
{"reaction": "c1cc2c(nn1)OCC2 + ClCl -> Clc1cnnc2c1CCO2 + Cl", "delta_h_kcal_per_mol": -29.2, "delta_g_kcal_per_mol": -28.9, "log10_k": 21.2}
{"reaction": "O=C(O)c1ncccc1S + CN -> CNC(=O)c1ncccc1S + O", "delta_h_kcal_per_mol": -9.5, "delta_g_kcal_per_mol": -9.1, "log10_k": 6.7}
{"reaction": "O=C(O)c1ncccc1S + O[N+](=O)[O-] -> O=C(O)c1nc([N+](=O)[O-])ccc1S + O", "delta_h_kcal_per_mol": -27.1, "delta_g_kcal_per_mol": -25.8, "log10_k": 18.9}
{"reaction": "O=C(O)c1ncccc1S + ClCl -> O=C(O)c1ncc(Cl)cc1S + Cl", "delta_h_kcal_per_mol": -27.6, "delta_g_kcal_per_mol": -27.2, "log10_k": 19.9}
{"reaction": "O=C(O)c1ncccc1S + CO -> COC(=O)c1ncccc1S + O", "delta_h_kcal_per_mol": -0.1, "delta_g_kcal_per_mol": 0.8, "log10_k": -0.6}